Effects of one substituent (calculated, gas phase, 298.15 K, ±2 kJ/mol)

Bond dissociation enthalpy:

substituent: molecule | product | bond dissociation enthalpy (kJ/mol)
cyclopropyl: CC(=O)c1ccc(C2CC2)nn1 | CC(=O)c1[c]cc(C2CC2)nn1 + [H] | 475.0
amino: CC(=O)c1ccc(N)nn1 | CC(=O)c1[c]cc(N)nn1 + [H] | 475.9
methylthio: CSc1ccc(C(C)=O)nn1 | CSc1c[c]c(C(C)=O)nn1 + [H] | 476.7
hydroxy: CC(=O)c1ccc(O)nn1 | CC(=O)c1[c]cc(O)nn1 + [H] | 478.2
carbamoyl: CC(=O)c1ccc(C(N)=O)nn1 | CC(=O)c1[c]cc(C(N)=O)nn1 + [H] | 478.2

methyl: CC(=O)NC(C)NC(=O)c1ccccc1 | CC(=O)NC(C)N[C]=O + [c]1ccccc1 | 424.9
isopropyl: CC(=O)NC(NC(=O)c1ccccc1)C(C)C | CC(=O)NC(N[C]=O)C(C)C + [c]1ccccc1 | 426.0
ethynyl: C#CC(NC(C)=O)NC(=O)c1ccccc1 | C#CC(N[C]=O)NC(C)=O + [c]1ccccc1 | 426.7
chloro: CC(=O)NC(Cl)NC(=O)c1ccccc1 | CC(=O)NC(Cl)N[C]=O + [c]1ccccc1 | 432.4
formyl: CC(=O)NC(C=O)NC(=O)c1ccccc1 | CC(=O)NC(C=O)N[C]=O + [c]1ccccc1 | 432.6

Proton affinity:

substituent: molecule | product | proton affinity (kJ/mol)
trifluoromethyl: NC(S)C(=O)OCC(F)(F)F | NC(S)C(=[OH+])OCC(F)(F)F | 821.5
mercapto: NC(S)C(=O)OCS | NC(S)C(=[OH+])OCS | 850.7
carboxy: NC(S)C(=O)OCC(=O)O | NC(S)C(=[OH+])OCC(=O)O | 851.6
methoxy: COCOC(=O)C(N)S | COCOC(=[OH+])C(N)S | 868.4
acetyl: CC(=O)COC(=O)C(N)S | CC(=O)COC(=[OH+])C(N)S | 868.5